Vibrations, calculated (isolated molecules, harmonic)

Cc1cc2ccc3cncc(Oc4cn[nH]n4)c3c2cn1, C15H11N5O

Harmonic vibrations (cm^-1): 19, 34, 46, 76, 97, 105, 158, 187, 226, 253, 260, 306, 335, 340, 397, 414, 423, 464, 480, 501, 528, 539, 564, 584, 603, 643, 685, 698, 718, 732, 745, 771, 785, 813, 826, 836, 845, 889, 920, 943, 964, 965, 981, 990, 1021, 1022, 1032, 1060, 1066, 1148, 1156, 1177, 1191, 1205, 1227, 1249, 1260, 1276, 1299, 1330, 1345, 1351, 1373, 1392, 1418, 1434, 1439, 1461, 1484, 1488, 1495, 1511, 1516, 1536, 1577, 1606, 1627, 1655, 1669, 3048, 3120, 3139, 3159, 3178, 3180, 3188, 3196, 3242, 3290, 3691
Zero-point energy: 635 kJ/mol
Entropy at 298.15 K (vibrations below 60 cm^-1 counted as 60): 532.3 J/(mol K)
Rotational constants (GHz): 0.394, 0.312, 0.193

C#CCS(=O)(=O)NCC(N)=O, C5H8N2O3S

Harmonic vibrations (cm^-1): 60, 72, 76, 89, 131, 219, 230, 269, 295, 324, 330, 371, 416, 476, 495, 506, 586, 601, 624, 646, 650, 667, 774, 838, 860, 922, 983, 1030, 1104, 1164, 1180, 1217, 1255, 1285, 1314, 1402, 1423, 1439, 1478, 1496, 1635, 1772, 2184, 3055, 3069, 3119, 3130, 3463, 3543, 3604, 3739
Zero-point energy: 369 kJ/mol
Entropy at 298.15 K (vibrations below 60 cm^-1 counted as 60): 452.3 J/(mol K)
Rotational constants (GHz): 1.513, 0.795, 0.664

CC(C)c1cccc(C#N)n1, C9H10N2

Harmonic vibrations (cm^-1): 34, 111, 120, 146, 225, 230, 268, 303, 308, 388, 457, 481, 483, 556, 601, 676, 700, 757, 829, 871, 925, 937, 938, 980, 1007, 1011, 1099, 1122, 1138, 1174, 1183, 1229, 1256, 1290, 1347, 1385, 1400, 1417, 1458, 1484, 1493, 1499, 1509, 1523, 1618, 1632, 2286, 3038, 3039, 3044, 3115, 3117, 3126, 3130, 3193, 3207, 3223
Zero-point energy: 449 kJ/mol
Entropy at 298.15 K (vibrations below 60 cm^-1 counted as 60): 416.1 J/(mol K)
Rotational constants (GHz): 1.741, 0.803, 0.622

CC(=O)N[C@@]1(CCO)CN1/C=C/C=C/CNc1cnoc1, C14H20N4O3

Harmonic vibrations (cm^-1): 15, 20, 32, 44, 63, 66, 79, 86, 115, 116, 125, 136, 169, 197, 210, 239, 242, 282, 316, 327, 338, 356, 373, 415, 443, 448, 455, 512, 537, 559, 590, 608, 625, 642, 655, 664, 673, 763, 773, 800, 820, 849, 874, 876, 878, 908, 917, 926, 954, 962, 970, 989, 992, 1007, 1038, 1050, 1060, 1068, 1082, 1100, 1106, 1115, 1130, 1132, 1148, 1193, 1214, 1238, 1248, 1274, 1279, 1298, 1307, 1307, 1316, 1338, 1345, 1362, 1367, 1404, 1414, 1418, 1419, 1461, 1474, 1479, 1484, 1497, 1504, 1511, 1515, 1517, 1539, 1677, 1682, 1702, 1749, 2973, 3017, 3030, 3039, 3056, 3085, 3094, 3106, 3133, 3133, 3160, 3161, 3166, 3201, 3202, 3248, 3285, 3567, 3644, 3668
Zero-point energy: 889 kJ/mol
Entropy at 298.15 K (vibrations below 60 cm^-1 counted as 60): 644.3 J/(mol K)
Rotational constants (GHz): 0.697, 0.093, 0.089

CC(=O)N[C@@]1(CCO)CN1/C=C/C=C\CNc1cnoc1, C14H20N4O3

Harmonic vibrations (cm^-1): 15, 18, 35, 45, 50, 60, 67, 74, 105, 114, 129, 166, 190, 203, 217, 226, 245, 254, 295, 329, 356, 382, 404, 434, 443, 460, 468, 500, 561, 579, 586, 608, 626, 648, 663, 684, 697, 733, 744, 781, 823, 846, 867, 873, 882, 895, 919, 929, 939, 960, 966, 993, 998, 1004, 1010, 1041, 1048, 1062, 1069, 1083, 1103, 1116, 1130, 1134, 1166, 1190, 1218, 1251, 1264, 1272, 1278, 1292, 1297, 1309, 1316, 1336, 1365, 1389, 1396, 1408, 1417, 1420, 1451, 1453, 1472, 1479, 1482, 1488, 1493, 1505, 1506, 1528, 1547, 1656, 1680, 1706, 1723, 2960, 3008, 3032, 3055, 3060, 3084, 3090, 3119, 3131, 3142, 3155, 3157, 3158, 3218, 3226, 3243, 3289, 3587, 3636, 3690
Zero-point energy: 889 kJ/mol
Entropy at 298.15 K (vibrations below 60 cm^-1 counted as 60): 643.7 J/(mol K)
Rotational constants (GHz): 0.523, 0.135, 0.119